Effects of one substituent, calculated (isolated molecules, 298.15 K, ±0.02 eV):

Bond dissociation enthalpy:

substituent,molecule,product,bond dissociation enthalpy (eV)
dimethylamino,C=CCNS(=O)(=O)CN(C)C,C=CC[NH] + CN(C)C[S](=O)=O,2.882
amino,C=CCNS(=O)(=O)CN,C=CC[NH] + NC[S](=O)=O,3.156
tert-butyl,C=CCNS(=O)(=O)CC(C)(C)C,C=CC[NH] + CC(C)(C)C[S](=O)=O,3.190
methoxy,C=CCNS(=O)(=O)COC,C=CC[NH] + COC[S](=O)=O,3.214
aminomethyl,C=CCNS(=O)(=O)CCN,C=CC[NH] + NCC[S](=O)=O,3.235
cyclopropyl,C=CCNS(=O)(=O)CC1CC1,C=CC[NH] + O=[S](=O)CC1CC1,3.243
H,C=CCNS(C)(=O)=O,C=CC[NH] + C[S](=O)=O,3.248
hydroxy,C=CCNS(=O)(=O)CO,C=CC[NH] + O=[S](=O)CO,3.255
methylthio,C=CCNS(=O)(=O)CSC,C=CC[NH] + CSC[S](=O)=O,3.281
acetoxy,C=CCNS(=O)(=O)COC(C)=O,C=CC[NH] + CC(=O)OC[S](=O)=O,3.281
mercapto,C=CCNS(=O)(=O)CS,C=CC[NH] + O=[S](=O)CS,3.302
acetamido,C=CCNS(=O)(=O)CNC(C)=O,C=CC[NH] + CC(=O)NC[S](=O)=O,3.306
fluoro,C=CCNS(=O)(=O)CF,C=CC[NH] + O=[S](=O)CF,3.325
trifluoromethyl,C=CCNS(=O)(=O)CC(F)(F)F,C=CC[NH] + O=[S](=O)CC(F)(F)F,3.345
chloro,C=CCNS(=O)(=O)CCl,C=CC[NH] + O=[S](=O)CCl,3.365
bromo,C=CCNS(=O)(=O)CBr,C=CC[NH] + O=[S](=O)CBr,3.369
acetyl,C=CCNS(=O)(=O)CC(C)=O,C=CC[NH] + CC(=O)C[S](=O)=O,3.377
methoxycarbonyl,C=CCNS(=O)(=O)CC(=O)OC,C=CC[NH] + COC(=O)C[S](=O)=O,3.389
carboxy,C=CCNS(=O)(=O)CC(=O)O,C=CC[NH] + O=C(O)C[S](=O)=O,3.396
methylsulfonyl,C=CCNS(=O)(=O)CS(C)(=O)=O,C=CC[NH] + CS(=O)(=O)C[S](=O)=O,3.462

substituent,molecule,product,bond dissociation enthalpy (eV)
carboxy,Nc1ccc(CC(O)(O)C(=O)O)cc1,Nc1ccc(C[C](O)C(=O)O)cc1 + [OH],3.695
cyano,N#CC(O)(O)Cc1ccc(N)cc1,N#C[C](O)Cc1ccc(N)cc1 + [OH],3.872
4-methylphenyl,Cc1ccc(C(O)(O)Cc2ccc(N)cc2)cc1,Cc1ccc([C](O)Cc2ccc(N)cc2)cc1 + [OH],3.884
dimethylphosphino,CP(C)C(O)(O)Cc1ccc(N)cc1,CP(C)[C](O)Cc1ccc(N)cc1 + [OH],4.095
acetamido,CC(=O)NC(O)(O)Cc1ccc(N)cc1,CC(=O)N[C](O)Cc1ccc(N)cc1 + [OH],4.227
oxiranyl,Nc1ccc(CC(O)(O)C2CO2)cc1,Nc1ccc(C[C](O)C2CO2)cc1 + [OH],4.262
tert-butyl,CC(C)(C)C(O)(O)Cc1ccc(N)cc1,CC(C)(C)[C](O)Cc1ccc(N)cc1 + [OH],4.314
trifluoromethyl,Nc1ccc(CC(O)(O)C(F)(F)F)cc1,Nc1ccc(C[C](O)C(F)(F)F)cc1 + [OH],4.318
carboxymethyl,Nc1ccc(CC(O)(O)CC(=O)O)cc1,Nc1ccc(C[C](O)CC(=O)O)cc1 + [OH],4.344
isopropyl,CC(C)C(O)(O)Cc1ccc(N)cc1,CC(C)[C](O)Cc1ccc(N)cc1 + [OH],4.344
H,Nc1ccc(CC(O)O)cc1,Nc1ccc(C[CH]O)cc1 + [OH],4.345

Proton affinity:

substituent,molecule,product,proton affinity (eV)
nitro,O=C(OCBr)C(O)[N+](=O)[O-],O=C(OCBr)C([OH2+])[N+](=O)[O-],7.486
methylsulfonyl,CS(=O)(=O)C(O)C(=O)OCBr,CS(=O)(=O)C([OH2+])C(=O)OCBr,7.928
hydroxy,O=C(OCBr)C(O)O,O=C(OCBr)C(O)[OH2+],7.961
mercapto,O=C(OCBr)C(O)S,O=C(OCBr)C([OH2+])S,8.013
ethynyl,C#CC(O)C(=O)OCBr,C#CC([OH2+])C(=O)OCBr,8.064
formyl,O=CC(O)C(=O)OCBr,O=CC([OH2+])C(=O)OCBr,8.103
methoxy,COC(O)C(=O)OCBr,COC([OH2+])C(=O)OCBr,8.121
carboxy,O=C(O)C(O)C(=O)OCBr,O=C(O)C([OH2+])C(=O)OCBr,8.158
methyl,CC(O)C(=O)OCBr,CC([OH2+])C(=O)OCBr,8.188
methylthio,CSC(O)C(=O)OCBr,CSC([OH2+])C(=O)OCBr,8.204
ethyl,CCC(O)C(=O)OCBr,CCC([OH2+])C(=O)OCBr,8.233
vinyl,C=CC(O)C(=O)OCBr,C=CC([OH2+])C(=O)OCBr,8.238
isopropyl,CC(C)C(O)C(=O)OCBr,CC(C)C([OH2+])C(=O)OCBr,8.270
hydroxymethyl,O=C(OCBr)C(O)CO,O=C(OCBr)C([OH2+])CO,8.286
acetyl,CC(=O)C(O)C(=O)OCBr,CC(=O)C([OH2+])C(=O)OCBr,8.316
methoxycarbonyl,COC(=O)C(O)C(=O)OCBr,COC(=O)C([OH2+])C(=O)OCBr,8.364
cyclopropyl,O=C(OCBr)C(O)C1CC1,O=C(OCBr)C([OH2+])C1CC1,8.369
tert-butyl,CC(C)(C)C(O)C(=O)OCBr,CC(C)(C)C([OH2+])C(=O)OCBr,8.377
phenyl,O=C(OCBr)C(O)c1ccccc1,O=C(OCBr)C([OH2+])c1ccccc1,8.421
benzyl,O=C(OCBr)C(O)Cc1ccccc1,O=C(OCBr)C([OH2+])Cc1ccccc1,8.528